Reaction energies (calculated, gas phase, 298.15 K, ±2 kJ/mol)

reaction	type	ΔH (kJ/mol)	ΔG (kJ/mol)
FC(F)(F)OC1CCN1 + chlorine (ClCl) → FC(F)(F)OC1NCC1Cl + hydrogen chloride (Cl)	chlorination of a saturated carbon	-120	-117
FC(F)(F)OC1CCN1 + chlorine (ClCl) → FC(F)(F)OC1CC(Cl)N1 + hydrogen chloride (Cl)	chlorination of a saturated carbon	-139	-137
FC1CCN1 + chlorine (ClCl) → FC1CC(Cl)N1 + hydrogen chloride (Cl)	chlorination of a saturated carbon	-140	-138
FC1CCN1 + chlorine (ClCl) → FC1(Cl)CCN1 + hydrogen chloride (Cl)	chlorination of a saturated carbon	-142	-139